Distorted molecules, calculated positions (Å) and forces (eV/Å, ±0.009). Atoms in the order of the SMILES, hydrogens last

**C#CCCC(=O)C[C@H](O)C(C)=O**

Energy above the relaxed shape: 0.94 eV

24
positions, forces
C 0.75 -2.64 4.30 0.14 -0.12 0.14
C 0.48 -1.71 3.58 -0.45 -1.69 0.90
C -0.02 -0.76 2.68 5.40 4.74 -0.55
C -0.17 -1.12 1.27 -1.24 -1.28 -0.92
C -0.52 -0.01 0.31 0.03 0.15 0.23
O -0.53 1.15 0.64 -0.03 -0.02 0.02
C -0.82 -0.40 -1.12 0.04 -0.07 0.00
C 0.31 0.09 -2.03 0.01 0.02 0.00
O 1.51 -0.52 -1.64 -0.01 -0.01 0.00
C 0.48 1.60 -2.04 0.01 0.01 0.00
C -0.71 2.46 -2.35 -0.02 -0.01 0.00
O 1.58 2.06 -1.83 0.00 0.00 0.00
H 0.99 -3.44 4.95 0.10 0.05 0.01
H 0.98 0.09 2.62 -2.41 -1.94 0.22
H -0.70 -0.06 3.06 -1.48 0.34 0.48
H 0.68 -1.66 0.84 0.04 0.04 0.19
H -1.00 -1.83 1.29 -0.15 -0.24 -0.74
H -1.77 0.05 -1.41 0.00 0.01 0.01
H -0.90 -1.48 -1.23 0.00 0.01 0.01
H 0.06 -0.19 -3.06 0.00 0.00 0.00
H 2.16 0.20 -1.60 0.00 0.00 0.01
H -1.27 2.61 -1.43 0.00 0.00 0.00
H -1.37 1.98 -3.07 0.01 0.00 0.00
H -0.37 3.42 -2.73 0.00 0.00 0.00

**O=[N+]([O-])c1ccc([C@H]2C[C@H]2/C=C/CCl)cc1**

Energy above the relaxed shape: 2.61 eV

28
positions, forces
O -2.20 -4.35 -0.64 -0.54 1.36 1.80
N -2.51 -3.54 0.30 1.73 -1.23 -4.41
O -3.17 -3.82 1.24 -1.25 -0.52 2.02
C -2.04 -2.18 0.12 -1.78 2.34 5.46
C -2.37 -1.22 1.21 0.15 -0.86 -0.47
C -1.88 0.09 1.16 2.36 -8.73 -8.95
C -1.15 0.44 -0.08 -2.17 2.48 5.02
C -0.81 1.85 -0.21 1.79 2.75 0.31
C -0.10 2.64 0.94 -2.34 -1.43 3.15
C 0.73 2.21 -0.10 0.67 1.97 -5.92
C 1.67 1.13 -0.06 0.63 -0.82 2.70
C 2.88 1.04 -0.60 0.49 2.33 -3.37
C 3.84 -0.05 -0.46 0.73 -1.08 1.52
Cl 3.91 -1.05 -1.96 0.15 0.17 -0.03
C -0.87 -0.44 -1.00 0.79 -3.07 -2.05
C -1.28 -1.78 -0.86 0.67 -0.46 -3.21
H -3.02 -1.60 2.03 0.73 0.53 -0.69
H -2.16 0.69 1.79 -2.48 6.61 6.53
H -1.35 2.53 -0.90 0.40 -0.95 0.47
H -0.40 3.65 1.16 0.19 0.31 -0.37
H 0.02 2.06 1.89 -0.27 0.45 -0.72
H 0.97 3.01 -0.90 -0.11 -1.21 1.43
H 1.46 0.46 0.78 0.03 -0.32 -0.49
H 3.15 1.82 -1.47 -0.54 -1.61 2.05
H 3.55 -0.78 0.33 0.05 0.67 -0.56
H 4.87 0.28 -0.20 -0.88 -0.18 -0.59
H -0.25 -0.19 -1.84 0.02 0.26 -0.35
H -1.20 -2.52 -1.64 0.79 0.23 -0.26

**C=C(C)[C@H](c1ccccc1)N(C)C**

Energy above the relaxed shape: 2.71 eV

30
positions, forces
C -2.12 1.31 1.46 1.68 -2.64 -0.08
C -1.11 0.40 1.27 -2.33 0.38 2.70
C -0.98 -0.87 2.14 3.15 0.46 -2.84
C -0.16 0.67 0.25 4.55 0.51 -0.53
C -0.21 -0.31 -0.84 0.80 -1.54 -1.07
C -1.00 -0.03 -1.92 0.98 -6.53 -2.17
C -1.25 -1.11 -2.94 1.84 1.98 2.77
C -0.57 -2.30 -2.82 -0.42 1.48 -0.12
C 0.32 -2.51 -1.79 1.59 -0.86 1.54
C 0.54 -1.55 -0.82 -1.72 1.19 0.20
N 1.37 0.73 0.79 -4.66 -0.27 2.62
C 2.32 1.16 -0.16 -8.82 0.42 -6.28
C 1.28 1.71 1.94 5.96 -1.47 -2.54
H -2.94 1.12 2.09 -0.72 -0.21 0.95
H -2.20 2.11 0.82 -0.05 1.63 -1.07
H -1.12 -1.72 1.41 0.34 0.59 1.09
H 0.12 -0.87 2.57 -2.32 -0.32 -0.63
H -1.74 -0.85 2.84 -1.29 -0.24 1.76
H -0.36 1.66 -0.14 -0.03 0.54 -0.38
H -1.53 0.79 -2.01 -2.31 4.06 -0.27
H -1.80 -0.88 -3.81 -0.84 0.17 -0.77
H -0.64 -3.02 -3.57 -0.36 -1.21 -1.16
H 0.88 -3.47 -1.72 -0.54 0.85 -0.13
H 1.12 -1.69 0.07 0.55 -0.35 0.00
H 2.26 0.43 -1.03 0.39 0.97 0.99
H 2.00 2.17 -0.57 0.82 -0.76 0.22
H 3.15 1.15 0.25 8.31 0.23 3.62
H 0.70 1.42 2.72 -1.64 -1.03 1.97
H 1.05 2.68 1.60 -0.54 1.56 -0.46
H 2.43 1.71 2.25 -2.38 0.43 0.07